Distorted molecules, calculated positions (nm) and forces (kJ/mol/nm, ±9). Atoms in the order of the SMILES, hydrogens last

**CC#CCC(=O)C[C@@H](O)C1CCC1**

Energy above the relaxed shape: 352.2 kJ/mol

Positions:
C1 0.0154 -0.4306 -0.2588
C2 -0.0764 -0.3394 -0.1737
C3 -0.1396 -0.2836 -0.0881
C4 -0.2299 -0.2056 -0.0095
C5 -0.2107 -0.0575 -0.0029
O6 -0.2976 0.0224 -0.0456
C7 -0.0678 -0.0220 0.0249
C8 -0.0316 0.1360 -0.0029
O9 -0.1235 0.2071 0.0790
C10 0.1093 0.1581 0.0433
C11 0.1658 0.3119 0.0264
C12 0.2429 0.2646 0.1446
C13 0.1534 0.1564 0.1853
H14 0.0726 -0.3534 -0.3125
H15 0.0567 -0.4977 -0.1999
H16 -0.0537 -0.4708 -0.3445
H17 -0.3383 -0.2025 -0.0288
H18 -0.2308 -0.2345 0.0941
H19 0.0092 -0.0811 -0.0349
H20 -0.0539 -0.0426 0.1242
H21 -0.0526 0.1606 -0.0967
H22 -0.2152 0.1906 0.0442
H23 0.1678 0.0908 -0.0151
H24 0.2008 0.3478 -0.0680
H25 0.0714 0.3699 0.0519
H26 0.2530 0.3532 0.2352
H27 0.3331 0.2478 0.1240
H28 0.0636 0.1788 0.2441
H29 0.2014 0.0595 0.2089

Forces:
C1 -5236 5155 -3624
C2 1455 -2026 -797
C3 -608 364 -492
C4 -2508 868 1434
C5 476 1601 -3188
O6 1637 -1624 1607
C7 1180 2685 -3234
C8 -1195 -3464 5492
O9 -981 582 5
C10 -1066 1383 -3408
C11 -3835 -1694 575
C12 -4125 7160 5789
C13 -886 -2179 -18
H14 801 -908 352
H15 2253 -2947 2117
H16 1302 146 1736
H17 247 -1137 -860
H18 395 -534 696
H19 -1419 206 639
H20 759 -333 2624
H21 -213 755 -4134
H22 1416 86 324
H23 745 -438 -558
H24 799 -87 -305
H25 1361 -301 -7
H26 -38 -2009 -2135
H27 6934 -2119 -1559
H28 747 226 443
H29 -396 581 486

**O=C(O)[C@@H](CCO)c1ccco1**

Energy above the relaxed shape: 53.4 kJ/mol

Positions:
O1 0.0181 0.2336 -0.2070
C2 -0.0348 0.1947 -0.1064
O3 -0.0830 0.2869 -0.0188
C4 -0.0503 0.0544 -0.0580
C5 -0.0063 -0.0411 -0.1634
C6 -0.0312 -0.1888 -0.1253
O7 -0.1707 -0.2087 -0.0991
C8 0.0182 0.0353 0.0680
C9 -0.0256 -0.0037 0.1955
C10 0.0882 -0.0109 0.2739
C11 0.1970 0.0248 0.2035
O12 0.1534 0.0509 0.0723
H13 -0.0673 0.3750 -0.0559
H14 -0.1568 0.0404 -0.0366
H15 0.0998 -0.0258 -0.1872
H16 -0.0636 -0.0239 -0.2560
H17 0.0266 -0.2124 -0.0319
H18 0.0008 -0.2560 -0.2014
H19 -0.1853 -0.2917 -0.0710
H20 -0.1289 -0.0283 0.2196
H21 0.0990 -0.0385 0.3793
H22 0.3042 0.0370 0.2127

Forces:
O1 69 -701 -421
C2 320 2106 74
O3 -343 -445 382
C4 -1030 286 -327
C5 -199 -1636 -1325
C6 184 618 1782
O7 893 4623 -1601
C8 597 -760 3285
C9 -993 329 -2599
C10 1428 -412 2835
C11 -349 370 -2496
O12 261 188 317
H13 86 -363 -107
H14 69 -30 -50
H15 -269 -122 94
H16 268 156 294
H17 -358 166 -703
H18 338 -311 -755
H19 -568 -4154 1389
H20 459 150 37
H21 -435 105 -497
H22 -424 -164 393

**CC(=O)CSCN**

Energy above the relaxed shape: 1071.9 kJ/mol

Positions:
C1 0.0694 0.1847 0.1312
C2 0.0682 0.0356 0.1016
O3 0.1625 0.0190 0.0785
C4 -0.0508 -0.0509 0.1208
S5 -0.1664 -0.0377 -0.0314
C6 -0.0580 -0.1259 -0.1492
N7 0.0319 -0.0910 -0.2182
H8 0.0460 0.1913 0.2413
H9 -0.0394 0.2411 0.0805
H10 0.1346 0.2368 0.1199
H11 -0.0074 -0.1366 0.1182
H12 -0.1140 -0.0259 0.1890
H13 -0.1321 -0.1436 -0.2332
H14 -0.0521 -0.2352 -0.0983
H15 0.1099 -0.0465 -0.1432
H16 0.0258 0.0016 -0.2730

Forces:
C1 -21022 -6116 4180
C2 -32325 12385 9054
O3 37224 -12700 -10345
C4 0 3326 -5788
S5 1383 535 1185
C6 -14620 -8350 5557
N7 16644 9690 -4785
H8 -55 126 -676
H9 2973 -1247 1451
H10 13666 9380 -3359
H11 1620 -6046 387
H12 -3114 1228 4637
H13 -970 -592 1315
H14 447 2181 -956
H15 -1107 -1698 -2476
H16 -746 -2101 620

**CC[C@@H]1CC[C@H]1C(C)C**

Energy above the relaxed shape: 668.8 kJ/mol

Positions:
C1 -0.3179 -0.0676 -0.0129
C2 -0.1837 -0.0590 0.0601
C3 -0.0830 -0.0290 -0.0495
C4 -0.0254 -0.1241 -0.1559
C5 0.0943 -0.0858 -0.1338
C6 0.0847 -0.0267 -0.0101
C7 0.1245 0.1155 0.0379
C8 0.0456 0.1731 0.1611
C9 0.2794 0.0932 0.0543
H10 -0.3887 -0.1309 0.0528
H11 -0.3093 -0.1637 -0.1063
H12 -0.3461 0.0169 -0.0725
H13 -0.1934 0.0177 0.1043
H14 -0.1366 -0.1638 0.1045
H15 -0.0961 0.0823 -0.0849
H16 -0.0681 -0.1150 -0.2502
H17 -0.0448 -0.2239 -0.1306
H18 0.1373 -0.0058 -0.2155
H19 0.1856 -0.1563 -0.1430
H20 0.0781 -0.1056 0.0818
H21 0.1199 0.1807 -0.0542
H22 0.1139 0.2675 0.1876
H23 -0.0560 0.1935 0.1462
H24 0.0744 0.1096 0.2550
H25 0.3008 0.0247 0.1419
H26 0.3445 0.1827 0.0751
H27 0.3302 0.0635 -0.0313

Forces:
C1 -228 -6681 -1219
C2 2197 -11192 -7973
C3 2242 2918 653
C4 -11137 -2740 -1077
C5 15920 2591 -4829
C6 -5319 1751 7529
C7 1829 -1289 -1542
C8 5809 29 1289
C9 102 1815 3523
H10 186 1990 -955
H11 48 2678 2274
H12 -505 549 452
H13 -413 9201 7295
H14 -1921 2739 -261
H15 -108 -2027 17
H16 -622 232 -1855
H17 -412 -1615 781
H18 -1143 -1182 1631
H19 -1369 347 -27
H20 857 1637 -1801
H21 -531 -346 961
H22 -1998 -1314 -588
H23 -1213 252 -65
H24 -1172 663 -1646
H25 -247 440 -1112
H26 -1035 -97 320
H27 185 -1351 -1777